Proton affinities, computed (isolated molecules, 298.15 K, ±0.5 kcal/mol)

CC(C)(C)N1C=CCC1:

ion formed,atom,proton affinity (kcal/mol)
CC(C)(C)[NH+]1C=CCC1,N,229.9

O=C(O)Cc1ncccn1:

ion formed,atom,proton affinity (kcal/mol)
O=C(O)Cc1nccc[nH+]1,N,222.8

COC(=O)CNS(=O)(=O)CCO:

ion formed,atom,proton affinity (kcal/mol)
COC(=[OH+])CNS(=O)(=O)CCO,O,210.0
COC(=O)CNS(=O)(=O)CC[OH2+],O,208.1
COC(=O)CNS(=O)(=[OH+])CCO,O,205.7

CC(=O)Cc1cccc(-c2cccs2)c1:

ion formed,atom,proton affinity (kcal/mol)
CC(=[OH+])Cc1cccc(-c2cccs2)c1,O,205.5

CN(CS)C(=O)CCl:

ion formed,atom,proton affinity (kcal/mol)
CN(CS)C(=[OH+])CCl,O,210.3

CP(C)(=O)CBr:

ion formed,atom,proton affinity (kcal/mol)
CP(C)(=[OH+])CBr,O,215.7

CC(=O)OC1CCCC(C(C)C)C1:

ion formed,atom,proton affinity (kcal/mol)
CC(=[OH+])OC1CCCC(C(C)C)C1,O,204.1
CC(=O)[OH+]C1CCCC(C(C)C)C1,O,187.0

COC(O)(COc1ccccc1)CC(=O)O:

ion formed,atom,proton affinity (kcal/mol)
COC(O)(COc1ccccc1)CC(O)=[OH+],O,208.3
C[OH+]C(O)(COc1ccccc1)CC(=O)O,O,208.0
COC([OH2+])(COc1ccccc1)CC(=O)O,O,207.3